A distorted molecule, computed positions (Å) and forces (eV/Å, ±0.009). Atoms in the order of the SMILES, hydrogens last

C#C[C@H](C=C)OC/C=C\c1ccncc1

Energy above the relaxed shape: 0.383 eV

atom x y z Fx Fy Fz
C1 -0.004 -2.888 -0.053 -0.008 -0.008 -0.009
C2 0.321 -2.211 0.889 -0.002 0.010 0.026
C3 0.726 -1.349 2.009 0.004 -0.002 -0.003
C4 -0.080 -1.563 3.257 0.003 0.068 0.133
C5 -1.018 -2.492 3.414 1.553 4.100 4.789
O6 0.602 0.027 1.677 0.000 -0.009 -0.013
C7 1.524 0.430 0.667 -0.004 0.018 0.032
C8 1.373 1.900 0.451 0.008 0.014 -0.022
C9 0.658 2.469 -0.528 -0.016 -0.041 0.011
C10 -0.155 1.770 -1.536 0.031 0.045 -0.009
C11 -0.208 2.251 -2.846 0.002 -0.008 0.036
C12 -0.967 1.572 -3.789 0.012 0.022 -0.058
N13 -1.677 0.473 -3.521 -0.013 -0.028 0.017
C14 -1.641 0.033 -2.260 -0.026 -0.003 -0.018
C15 -0.913 0.637 -1.243 -0.001 -0.028 0.017
H16 -0.286 -3.485 -0.886 -0.003 -0.002 0.001
H17 1.782 -1.561 2.231 -0.012 0.002 0.003
H18 0.167 -0.878 4.058 0.017 0.010 -0.015
H19 -1.547 -2.587 4.352 0.048 0.065 0.026
H20 -1.244 -3.092 2.712 -1.601 -4.237 -4.947
H21 1.337 -0.125 -0.254 0.001 -0.013 -0.017
H22 2.542 0.205 1.003 0.003 -0.002 0.003
H23 1.908 2.547 1.135 -0.004 0.001 -0.001
H24 0.682 3.549 -0.615 0.003 0.022 -0.005
H25 0.344 3.136 -3.131 0.004 -0.003 0.003
H26 -1.007 1.926 -4.811 -0.006 -0.003 0.024
H27 -2.231 -0.850 -2.049 0.003 0.007 0.002
H28 -0.953 0.240 -0.239 0.003 0.006 -0.005